**Computed torsional profiles (gas phase, the rest relaxed at each angle, atoms numbered as in the SMILES, hydrogens last, ±0.1 kcal/mol)**

**O=[N+]([O-])[C@@H]1C=CC1**

{"o1_n2_c4_c5_angle_degrees": -150, "relative_energy_kcal_per_mol": 0.1}
{"o1_n2_c4_c5_angle_degrees": -120, "relative_energy_kcal_per_mol": 0.1}
{"o1_n2_c4_c5_angle_degrees": -90, "relative_energy_kcal_per_mol": 0.2}
{"o1_n2_c4_c5_angle_degrees": -60, "relative_energy_kcal_per_mol": 0.3}
{"o1_n2_c4_c5_angle_degrees": -30, "relative_energy_kcal_per_mol": 0.1}
{"o1_n2_c4_c5_angle_degrees": 0, "relative_energy_kcal_per_mol": 0.0}
{"o1_n2_c4_c5_angle_degrees": 30, "relative_energy_kcal_per_mol": 0.1}
{"o1_n2_c4_c5_angle_degrees": 60, "relative_energy_kcal_per_mol": 0.1}
{"o1_n2_c4_c5_angle_degrees": 90, "relative_energy_kcal_per_mol": 0.3}
{"o1_n2_c4_c5_angle_degrees": 120, "relative_energy_kcal_per_mol": 0.3}
{"o1_n2_c4_c5_angle_degrees": 150, "relative_energy_kcal_per_mol": 0.2}
{"o1_n2_c4_c5_angle_degrees": 180, "relative_energy_kcal_per_mol": 0.0}

**O=C/C=C/C[SiH3]**

{"o1_c2_c3_c4_angle_degrees": -150, "relative_energy_kcal_per_mol": 1.6}
{"o1_c2_c3_c4_angle_degrees": -120, "relative_energy_kcal_per_mol": 5.9}
{"o1_c2_c3_c4_angle_degrees": -90, "relative_energy_kcal_per_mol": 8.9}
{"o1_c2_c3_c4_angle_degrees": -60, "relative_energy_kcal_per_mol": 6.0}
{"o1_c2_c3_c4_angle_degrees": -30, "relative_energy_kcal_per_mol": 2.9}
{"o1_c2_c3_c4_angle_degrees": 0, "relative_energy_kcal_per_mol": 2.0}
{"o1_c2_c3_c4_angle_degrees": 30, "relative_energy_kcal_per_mol": 2.9}
{"o1_c2_c3_c4_angle_degrees": 60, "relative_energy_kcal_per_mol": 6.0}
{"o1_c2_c3_c4_angle_degrees": 90, "relative_energy_kcal_per_mol": 8.9}
{"o1_c2_c3_c4_angle_degrees": 120, "relative_energy_kcal_per_mol": 5.9}
{"o1_c2_c3_c4_angle_degrees": 150, "relative_energy_kcal_per_mol": 1.6}
{"o1_c2_c3_c4_angle_degrees": 180, "relative_energy_kcal_per_mol": 0.0}